# Vibrations (computed, gas phase, harmonic)

## CO[C@@H]1CC[C@@H](C[C@@H]2CCCCN2)[C@@H](CN)[C@H]1F, C14H27FN2O

Frequencies (harmonic, cm-1): 29, 41, 56, 60, 82, 93, 127, 142, 172, 203, 213, 229, 235, 247, 256, 287, 296, 325, 341, 350, 392, 425, 456, 466, 477, 487, 525, 556, 570, 595, 684, 766, 784, 819, 838, 854, 863, 867, 894, 907, 924, 950, 962, 975, 986, 1014, 1035, 1043, 1063, 1071, 1078, 1087, 1107, 1117, 1126, 1138, 1139, 1148, 1161, 1170, 1178, 1188, 1206, 1214, 1228, 1243, 1252, 1256, 1290, 1293, 1301, 1316, 1328, 1335, 1338, 1348, 1362, 1363, 1374, 1379, 1384, 1389, 1391, 1395, 1400, 1407, 1416, 1439, 1445, 1474, 1482, 1482, 1489, 1492, 1495, 1502, 1503, 1504, 1508, 1516, 1517, 1664, 2981, 2996, 2999, 3000, 3000, 3015, 3021, 3022, 3027, 3028, 3034, 3035, 3044, 3054, 3056, 3058, 3066, 3071, 3072, 3078, 3087, 3090, 3102, 3139, 3467, 3512, 3595
Zero-point energy: 257.4 kcal/mol
Entropy at 298.15 K (vibrations below 60 cm^-1 counted as 60): 580.3 J/(mol K)
Rotational constants (GHz): 0.867, 0.192, 0.187

## CO[C@@H]1CC[C@@H](C[C@H]2CCCCN2)[C@H](CN)[C@@H]1F, C14H27FN2O

Frequencies (harmonic, cm-1): 30, 51, 60, 74, 92, 111, 129, 145, 163, 180, 204, 229, 238, 252, 260, 294, 311, 329, 346, 367, 387, 426, 455, 455, 485, 510, 538, 575, 631, 669, 747, 760, 793, 815, 831, 836, 863, 872, 881, 897, 922, 939, 958, 972, 991, 998, 1018, 1032, 1066, 1075, 1077, 1083, 1092, 1098, 1115, 1138, 1147, 1152, 1159, 1165, 1183, 1186, 1196, 1206, 1214, 1236, 1258, 1282, 1291, 1300, 1301, 1321, 1334, 1340, 1352, 1364, 1367, 1368, 1372, 1386, 1389, 1390, 1395, 1399, 1410, 1418, 1426, 1434, 1439, 1472, 1477, 1480, 1488, 1489, 1492, 1497, 1502, 1506, 1511, 1516, 1520, 1659, 2891, 2928, 2993, 3000, 3003, 3007, 3020, 3036, 3036, 3037, 3042, 3045, 3052, 3054, 3058, 3069, 3076, 3080, 3084, 3086, 3091, 3116, 3120, 3138, 3499, 3507, 3586
Zero-point energy: 257.8 kcal/mol
Entropy at 298.15 K (vibrations below 60 cm^-1 counted as 60): 574.8 J/(mol K)
Rotational constants (GHz): 0.710, 0.226, 0.200